Calculated conformers (isolated molecules, atoms numbered as in the SMILES, hydrogens last, machine-learned potential, ±0.1 kcal/mol)

**N#CCC(=O)C[C@H](O)CC#N**

conformer: shape | relative energy (kcal/mol)
1: C2-C3-C4-O5 146°; C3-C4-C6-C7 -171°; C4-C6-C7-O8 -64°; C6-C7-O8-H17 66°; C6-C7-C9-C10 -61°; hydrogen bond O8-H···O5 2.14 Å | 0.00
2: C2-C3-C4-O5 -143°; C3-C4-C6-C7 163°; C4-C6-C7-O8 63°; C6-C7-O8-H17 -58°; C6-C7-C9-C10 -51°; hydrogen bond O8-H···O5 2.13 Å | 0.59
3: C2-C3-C4-O5 -140°; C3-C4-C6-C7 -178°; C4-C6-C7-O8 -61°; C6-C7-O8-H17 64°; C6-C7-C9-C10 56°; hydrogen bond O8-H···O5 2.11 Å | 0.68
4: C2-C3-C4-O5 2°; C3-C4-C6-C7 -173°; C4-C6-C7-O8 -63°; C6-C7-O8-H17 66°; C6-C7-C9-C10 -59°; hydrogen bond O8-H···O5 2.13 Å | 0.77
5: C2-C3-C4-O5 -146°; C3-C4-C6-C7 140°; C4-C6-C7-O8 49°; C6-C7-O8-H17 -34°; C6-C7-C9-C10 47°; hydrogen bond O8-H···O5 1.88 Å | 1.39

**CC(C)c1csc(S(C)(=O)=O)n1**

1: C1-C2-C4-C5 -120°; S6-C7-S8-C9 124° | 0.00
2: C1-C2-C4-C5 -7°; S6-C7-S8-C9 -130° | 0.08
3: C1-C2-C4-C5 118°; S6-C7-S8-C9 -180° | 1.10

**CC/C=C/[C@H]1C[C@H]1S(C)(=O)=O**

1: C1-C2-C3-C4 -1°; C3-C4-C5-C6 152°; C6-C7-S8-C9 139° | 0.00
2: C1-C2-C3-C4 118°; C3-C4-C5-C6 151°; C6-C7-S8-C9 139° | 0.04
3: C1-C2-C3-C4 -117°; C3-C4-C5-C6 148°; C6-C7-S8-C9 -89° | 1.58
4: C1-C2-C3-C4 119°; C3-C4-C5-C6 147°; C6-C7-S8-C9 -89° | 1.67
5: C1-C2-C3-C4 -122°; C3-C4-C5-C6 9°; C6-C7-S8-C9 135° | 2.22

**CC/C=C\[C@H]1C[C@@H]1S(C)(=O)=O**

1: C1-C2-C3-C4 108°; C3-C4-C5-C6 153°; C6-C7-S8-C9 -146° | 0.00
2: C1-C2-C3-C4 -120°; C3-C4-C5-C6 152°; C6-C7-S8-C9 81° | 0.28
3: C1-C2-C3-C4 113°; C3-C4-C5-C6 -141°; C6-C7-S8-C9 83° | 0.72
4: C1-C2-C3-C4 -116°; C3-C4-C5-C6 -140°; C6-C7-S8-C9 83° | 0.97
5: C1-C2-C3-C4 -117°; C3-C4-C5-C6 54°; C6-C7-S8-C9 -148° | 1.60

**CC(=O)NCc1nncc2c(C)c(C)ccc12**

1: C1-C2-N4-C5 180°; C2-N4-C5-C6 -179°; N4-C5-C6-N7 1° | 0.00
2: C1-C2-N4-C5 178°; C2-N4-C5-C6 -175°; N4-C5-C6-N7 -1° | 0.02
3: C1-C2-N4-C5 -179°; C2-N4-C5-C6 -115°; N4-C5-C6-N7 -101° | 0.43
4: C1-C2-N4-C5 -180°; C2-N4-C5-C6 -114°; N4-C5-C6-N7 -100° | 0.44

**CCNC(=O)CC=O**

1: C1-C2-N3-C4 -81°; C2-N3-C4-O5 -2°; N3-C4-C6-C7 -1°; C4-C6-C7-O8 -1°; hydrogen bond N3-H···O8 1.95 Å | 0.00
2: C1-C2-N3-C4 -84°; C2-N3-C4-O5 -4°; N3-C4-C6-C7 -20°; C4-C6-C7-O8 14°; hydrogen bond N3-H···O8 1.97 Å | 0.03
3: C1-C2-N3-C4 -157°; C2-N3-C4-O5 2°; N3-C4-C6-C7 12°; C4-C6-C7-O8 -5°; hydrogen bond N3-H···O8 1.96 Å | 0.51
4: C1-C2-N3-C4 -82°; C2-N3-C4-O5 -2°; N3-C4-C6-C7 121°; C4-C6-C7-O8 -135° | 1.27
5: C1-C2-N3-C4 138°; C2-N3-C4-O5 0°; N3-C4-C6-C7 -121°; C4-C6-C7-O8 134° | 1.71